# Computed tautomers (isolated molecules, 298.15 K, from a machine-learned potential, ±0.02 eV)

tautomer A: tautomer B | ΔH (A to B) (eV) | ΔG (A to B) (eV) | B at equilibrium (%)
C=C(O)OC1CCCC(C2CC2)C1: CC(=O)OC1CCCC(C2CC2)C1 | -1.210 | -1.246 | >99
C=C(O)OC1CCCC(Cc2ccccc2)C1: CC(=O)OC1CCCC(Cc2ccccc2)C1 | -1.213 | -1.256 | >99
C=C(O)OC1CCCC(Cl)C1: CC(=O)OC1CCCC(Cl)C1 | -1.145 | -1.182 | >99